**Geometry, calculated (gas phase, Å, at the energy minimum)**

C#CCCOC(=O)C[S@@](C)=O, C7H10O3S

Rotational constants (GHz): 2.293, 0.400, 0.381

21
C#CCCOC(=O)C[S@@](C)=O C7H10O3S
H -0.25 2.16 0.68
C -0.37 -0.48 0.96
O 0.63 0.29 0.55
C 0.14 -1.81 1.45
H 2.21 2.29 0.21
H -0.45 -2.16 2.29
C 0.94 4.51 -1.72
H -2.20 -2.20 -0.11
H 1.95 1.49 -1.34
O 0.44 -2.38 -1.13
S 0.03 -3.05 0.12
C 1.21 3.45 -1.22
H -2.12 -3.60 1.01
H -0.48 1.32 -0.86
C 0.23 1.53 -0.06
C -1.76 -3.18 0.07
H -1.98 -3.86 -0.75
H 0.71 5.45 -2.16
H 1.19 -1.75 1.71
O -1.54 -0.18 0.91
C 1.50 2.16 -0.61

C#CCCOC(=O)Cc1ccc(OC)cc1, C13H14O3

Rotational constants (GHz): 0.790, 0.259, 0.222

30
C#CCCOC(=O)Cc1ccc(OC)cc1 C13H14O3
C 0.82 -2.23 -1.06
O -1.14 -3.60 -1.49
H 1.29 -2.49 -2.00
H -1.63 2.19 -0.03
C -1.72 5.26 -0.97
H -2.08 6.20 -1.33
C -0.26 3.10 1.34
H 0.59 3.78 1.33
H -1.02 3.47 2.02
C 0.90 -1.00 1.03
C -1.01 -2.39 0.50
H 0.38 -4.49 -2.58
C -0.83 2.93 -0.06
H 2.67 -0.18 1.93
H 2.43 -0.95 -0.47
O 2.08 2.01 0.73
H -0.42 -3.11 -3.37
C -0.36 -1.52 1.36
C 1.46 -1.36 -0.19
H -1.28 -4.65 -3.19
H 1.22 -0.12 2.96
H -0.04 2.54 -0.72
H -1.98 -2.80 0.75
C -0.57 -3.98 -2.73
O 0.15 1.84 1.87
C 1.59 -0.02 1.94
C -1.32 4.20 -0.58
H -0.82 -1.25 2.29
C -0.43 -2.75 -0.72
C 1.34 1.38 1.45

C#CCOC(=O)CBr, C5H5BrO2

Rotational constants (GHz): 2.792, 0.598, 0.520

13
C#CCOC(=O)CBr C5H5BrO2
Br 0.32 -2.27 -2.49
O -1.66 0.43 -1.27
C -0.58 0.33 1.12
H 1.68 0.26 4.07
C 1.04 0.28 3.23
H -1.38 -0.40 1.23
C 0.32 0.30 2.26
H -1.02 1.32 1.00
H 1.37 -0.03 -2.25
O 0.19 0.01 -0.05
C -0.51 0.08 -1.20
H -0.10 0.04 -3.29
C 0.33 -0.33 -2.37

C#CCOC(=O)CC(=O)OC, C7H8O4

Rotational constants (GHz): 2.065, 0.532, 0.461

19
C#CCOC(=O)CC(=O)OC C7H8O4
H 2.22 -0.50 1.17
H 1.73 -0.83 -0.50
H 0.59 3.24 -0.93
C 0.25 -1.26 0.97
O 0.57 -2.55 0.99
H -0.05 -4.41 1.45
C -0.24 2.53 -0.93
O -0.81 -0.82 1.33
O 1.26 1.88 1.12
H -2.17 2.77 -4.09
O 0.28 1.20 -0.79
C -1.62 2.70 -3.19
C -0.99 2.60 -2.17
H -1.35 -3.34 0.85
H -0.73 -3.14 2.50
C -0.47 -3.41 1.48
C 0.99 1.01 0.33
C 1.40 -0.43 0.46
H -0.87 2.76 -0.07

C#CCOC(=O)CC(C)(C)C, C9H14O2

Rotational constants (GHz): 1.877, 0.671, 0.619

25
C#CCOC(=O)CC(C)(C)C C9H14O2
H -0.05 3.50 1.04
O 0.10 2.06 -0.82
C -0.31 -0.86 -1.96
H -0.01 -1.51 1.42
H 0.12 2.92 2.71
H -3.85 1.80 1.80
H 2.07 -2.20 -1.63
H 1.87 -2.58 0.08
C 1.38 0.07 -0.34
H 0.38 -0.70 -2.80
C 0.45 -1.12 -0.67
C -1.64 2.33 1.74
C 1.34 -2.35 -0.84
H -1.21 -0.50 0.60
C 0.62 1.33 -0.02
H -1.14 -2.23 0.26
C -0.22 2.66 1.72
H 2.01 0.28 -1.20
H 2.01 -0.19 0.51
H 0.73 -3.22 -1.10
O 0.57 1.54 1.32
H -0.94 -1.72 -2.20
C -0.54 -1.35 0.47
C -2.81 2.05 1.78
H -0.95 0.02 -1.89